Calculated electron affinities of radicals (isolated molecules, 298.15 K, from a machine-learned potential, ±0.02 eV)

radical: anion, electron affinity (eV)
[CH2]C(=O)NC1CCCC1OC: [CH2-]C(=O)NC1CCCC1OC, 1.692
C#CCOC(=O)C1=NC(N(C)C)=C[N]1: C#CCOC(=O)c1nc(N(C)C)c[n-]1, 2.506
[CH2]C(=O)OCC(O)(C#N)OC: [CH2-]C(=O)OCC(O)(C#N)OC, 2.748
COC1CCCC1[N]C(C)=O: COC1CCCC1[N-]C(C)=O, 2.840
[NH]C(=O)c1cc2ccc(C3CC3)cc2o1: [NH-]C(=O)c1cc2ccc(C3CC3)cc2o1, 3.167
[C]#CCOC(=O)c1nc(N(C)C)c[nH]1: [C-]#CCOC(=O)c1nc(N(C)C)c[nH]1, 3.448
COC([O])(C#N)COC(C)=O: COC([O-])(C#N)COC(C)=O, 3.700